**Heats of reaction (computed, isolated molecules, 298.15 K, ±0.7 kcal/mol)**

reaction: type, heat of reaction (kcal/mol), Gibbs energy of reaction (kcal/mol)
- Brc1ccncn1 + Cl ⇌ Clc1ccncn1 + Br: exchange of bromine for chlorine, 0.4, 0.4
- Brc1ccncn1 + O[N+](=O)[O-] ⇌ O=[N+]([O-])c1cncnc1Br + O: nitration of the aromatic ring with nitric acid, -19.8, -18.6
- C#CCc1ccnc(C(=C)C)n1 + O ⇌ C#CCc1ccnc(C(C)CO)n1: addition of water to the C=C bond, -7.4, 4.3
- C#CCc1ccnc(C(=C)C)n1 + BrBr ⇌ C#CCc1ccnc(C(C)(Br)CBr)n1: addition of bromine to the C=C bond, -26.5, -14.4
- C#CCc1ccnc([N+](=O)[O-])n1 + ClCl ⇌ C#CCc1nc([N+](=O)[O-])ncc1Cl + Cl: chlorination of the aromatic ring, -24.9, -24.3
- C#CCc1ccnc([N+](=O)[O-])n1 + [H][H] ⇌ C=CCc1ccnc([N+](=O)[O-])n1: hydrogenation of the C#C bond to C=C, -40.0, -31.4
- C#CCc1nccc(C(N)=O)n1 + ClCl ⇌ C#CCc1ncc(Cl)c(C(N)=O)n1 + Cl: chlorination of the aromatic ring, -22.7, -22.1
- C#CCc1nccc(C(N)=O)n1 + ClCl ⇌ C#CCc1nc(Cl)cc(C(N)=O)n1 + Cl: chlorination of the aromatic ring, -30.2, -29.6
- C#Cc1ccnc(-c2ccc(C#N)cc2)n1 + ClCl ⇌ C#Cc1cc(Cl)nc(-c2ccc(C#N)cc2)n1 + Cl: chlorination of the aromatic ring, -30.4, -29.8
- C#Cc1ccnc(-c2ccco2)n1 + ClCl ⇌ C#Cc1cc(Cl)nc(-c2ccco2)n1 + Cl: chlorination of the aromatic ring, -30.6, -30.0
- C#Cc1ccnc(-c2ccco2)n1 + O[N+](=O)[O-] ⇌ C#Cc1ccnc(-c2ccc([N+](=O)[O-])o2)n1 + O: nitration of the aromatic ring with nitric acid, -24.9, -23.3
- C#Cc1ccnc(Br)n1 + O[N+](=O)[O-] ⇌ C#Cc1nc(Br)ncc1[N+](=O)[O-] + O: nitration of the aromatic ring with nitric acid, -20.9, -19.7
- C#Cc1ccnc(C2CC2)n1 + O[N+](=O)[O-] ⇌ C#Cc1cc([N+](=O)[O-])nc(C2CC2)n1 + O: nitration of the aromatic ring with nitric acid, -26.8, -25.4
- C#Cc1ccnc(C2CC2)n1 + ClCl ⇌ C#Cc1ccnc(C2CC2Cl)n1 + Cl: chlorination of a saturated carbon, -25.2, -24.5
- C#Cc1ccnc(CCl)n1 + O[N+](=O)[O-] ⇌ C#Cc1nc(CCl)ncc1[N+](=O)[O-] + O: nitration of the aromatic ring with nitric acid, -21.5, -20.2
- C#Cc1ccnc(CCl)n1 + C ⇌ C#Cc1ccnc(C)n1 + CCl: exchange of groups with methane, 0.9, -0.9
- C#Cc1ccnc(CN)n1 + ClCl ⇌ C#Cc1ccnc(C(N)Cl)n1 + Cl: chlorination of a saturated carbon, -33.8, -32.7
- C#Cc1ccnc(CN)n1 + ClCl ⇌ C#Cc1cc(Cl)nc(CN)n1 + Cl: chlorination of the aromatic ring, -30.6, -30.0
- C#Cc1ccncn1 + ClCl ⇌ C#Cc1cc(Cl)ncn1 + Cl: chlorination of the aromatic ring, -30.3, -29.8
- C#Cc1ccncn1 + [H][H] ⇌ C=Cc1ccncn1: hydrogenation of the C#C bond to C=C, -45.1, -36.1
- C#Cc1nccc(-c2ccccc2)n1 + O[N+](=O)[O-] ⇌ C#Cc1ncc([N+](=O)[O-])c(-c2ccccc2)n1 + O: nitration of the aromatic ring with nitric acid, -21.5, -20.2
- C#Cc1nccc(-c2ccccc2)n1 + C ⇌ C#C + Cc1nccc(-c2ccccc2)n1: exchange of groups with methane, 2.0, 1.3